Enthalpies of homolysis (computed, gas phase, 298.15 K, some bonds left out, from a machine-learned potential, ±0.03 eV)

CS(=O)(=O)c1c(C(Br)c2ccns2)nnn1C(=O)Oc1ccco1:

bond	radicals formed	enthalpy of homolysis (eV)
C-Br	CS(=O)(=O)c1c([CH]c2ccns2)nnn1C(=O)Oc1ccco1 + [Br]	2.032
C-O	CS(=O)(=O)c1c(C(Br)c2ccns2)nnn1[C]=O + [O]c1ccco1	2.416
C-S	[CH3] + O=C(Oc1ccco1)n1nnc(C(Br)c2ccns2)c1[S](=O)=O	3.281
C-H	CS(=O)(=O)c1c([C](Br)c2ccns2)nnn1C(=O)Oc1ccco1 + [H]	3.659
C-S	C[S](=O)=O + O=C(Oc1ccco1)n1[c]c(C(Br)c2ccns2)nn1	3.701
C-N	CS(=O)(=O)C1=C(C(Br)c2ccns2)N=N[N]1 + O=[C]Oc1ccco1	4.043
C-C	CS(=O)(=O)c1c([CH]Br)nnn1C(=O)Oc1ccco1 + [c]1ccns1	4.135
C-C	CS(=O)(=O)c1[c]nnn1C(=O)Oc1ccco1 + Br[CH]c1ccns1	4.263
C-H	[CH2]S(=O)(=O)c1c(C(Br)c2ccns2)nnn1C(=O)Oc1ccco1 + [H]	4.528
C-O	CS(=O)(=O)c1c(C(Br)c2ccns2)nnn1C([O])=O + [c]1ccco1	4.738
C-H	CS(=O)(=O)c1c(C(Br)c2c[c]ns2)nnn1C(=O)Oc1ccco1 + [H]	4.817
C-H	CS(=O)(=O)c1c(C(Br)c2[c]cns2)nnn1C(=O)Oc1ccco1 + [H]	5.060
C-H	CS(=O)(=O)c1c(C(Br)c2ccns2)nnn1C(=O)Oc1c[c]co1 + [H]	5.220
C-H	CS(=O)(=O)c1c(C(Br)c2ccns2)nnn1C(=O)Oc1cc[c]o1 + [H]	5.263
C-H	CS(=O)(=O)c1c(C(Br)c2ccns2)nnn1C(=O)Oc1[c]cco1 + [H]	5.274

CS(=O)(=O)c1c(CO)ccc(C(=O)O)c1C(=O)CC#CO:

bond	radicals formed	enthalpy of homolysis (eV)
O-H	CS(=O)(=O)c1c(CO)ccc(C(=O)O)c1C(=O)CC#C[O] + [H]	3.025
C-S	[CH3] + O=C(O)c1ccc(CO)c([S](=O)=O)c1C(=O)CC#CO	3.188
C-C	CS(=O)(=O)c1c(CO)ccc(C(=O)O)c1[C]=O + [CH2]C#CO	3.238
C-H	CS(=O)(=O)c1c(CO)ccc(C(=O)O)c1C(=O)[CH]C#CO + [H]	3.496
C-H	CS(=O)(=O)c1c([CH]O)ccc(C(=O)O)c1C(=O)CC#CO + [H]	3.503
C-S	C[S](=O)=O + O=C(CC#CO)c1[c]c(CO)ccc1C(=O)O	3.552
C-C	CS(=O)(=O)c1[c]c(C(=O)O)ccc1CO + O=[C]CC#CO	4.098
C-C	CS(=O)(=O)c1[c]ccc(C(=O)O)c1C(=O)CC#CO + [CH2]O	4.348
O-H	CS(=O)(=O)c1c(C[O])ccc(C(=O)O)c1C(=O)CC#CO + [H]	4.513
C-H	[CH2]S(=O)(=O)c1c(CO)ccc(C(=O)O)c1C(=O)CC#CO + [H]	4.529
C-C	CS(=O)(=O)c1c(C(=O)CC#CO)[c]ccc1CO + O=[C]O	4.542
C-O	CS(=O)(=O)c1c(CO)ccc([C]=O)c1C(=O)CC#CO + [OH]	4.687
O-H	CS(=O)(=O)c1c(CO)ccc(C([O])=O)c1C(=O)CC#CO + [H]	4.741
C-H	CS(=O)(=O)c1c(CO)[c]cc(C(=O)O)c1C(=O)CC#CO + [H]	4.924
C-C	[CH2]C(=O)c1c(C(=O)O)ccc(CO)c1S(C)(=O)=O + [C]#CO	4.932
C-H	CS(=O)(=O)c1c(CO)c[c]c(C(=O)O)c1C(=O)CC#CO + [H]	4.979
C-O	[C]#CCC(=O)c1c(C(=O)O)ccc(CO)c1S(C)(=O)=O + [OH]	5.300

CS(=O)(=O)c1c(Cl)nsc1Cl:

bond	radicals formed	enthalpy of homolysis (eV)
C-S	[CH3] + O=[S](=O)c1c(Cl)nsc1Cl	3.188
C-S	C[S](=O)=O + Clc1[c]c(Cl)sn1	3.550
C-Cl	CS(=O)(=O)c1[c]nsc1Cl + [Cl]	4.027
C-Cl	CS(=O)(=O)c1[c]snc1Cl + [Cl]	4.124
C-H	[CH2]S(=O)(=O)c1c(Cl)nsc1Cl + [H]	4.529

CS(=O)(=O)c1c(OC(CC(N)=O)S(C)(=O)=O)nsc1Br:

bond	radicals formed	enthalpy of homolysis (eV)
C-S	CS(=O)(=O)c1c(O[CH]CC(N)=O)nsc1Br + C[S](=O)=O	2.880
C-O	CS(=O)(=O)c1c([O])nsc1Br + CS(=O)(=O)[CH]CC(N)=O	3.040
C-S	CS(=O)(=O)c1c(OC(CC(N)=O)[S](=O)=O)nsc1Br + [CH3]	3.064
C-S	[CH3] + CS(=O)(=O)C(CC(N)=O)Oc1nsc(Br)c1[S](=O)=O	3.238
C-Br	CS(=O)(=O)c1[c]snc1OC(CC(N)=O)S(C)(=O)=O + [Br]	3.573
C-S	C[S](=O)=O + CS(=O)(=O)C(CC(N)=O)Oc1[c]c(Br)sn1	3.701
C-C	[CH2]C(Oc1nsc(Br)c1S(C)(=O)=O)S(C)(=O)=O + N[C]=O	3.813
C-C	CS(=O)(=O)[CH]Oc1nsc(Br)c1S(C)(=O)=O + [CH2]C(N)=O	3.856
C-H	CS(=O)(=O)[C](CC(N)=O)Oc1nsc(Br)c1S(C)(=O)=O + [H]	4.184
C-H	CS(=O)(=O)c1c(OC([CH]C(N)=O)S(C)(=O)=O)nsc1Br + [H]	4.311
C-N	CS(=O)(=O)c1c(OC(C[C]=O)S(C)(=O)=O)nsc1Br + [NH2]	4.432
C-H	[CH2]S(=O)(=O)c1c(OC(CC(N)=O)S(C)(=O)=O)nsc1Br + [H]	4.528
C-H	[CH2]S(=O)(=O)C(CC(N)=O)Oc1nsc(Br)c1S(C)(=O)=O + [H]	4.538
C-O	CS(=O)(=O)c1[c]nsc1Br + CS(=O)(=O)C([O])CC(N)=O	4.638
N-H	CS(=O)(=O)c1c(OC(CC([NH])=O)S(C)(=O)=O)nsc1Br + [H]	4.865